Calculated reaction enthalpies from bond strengths (gas phase, 298.15 K, bond dissociation enthalpies in kJ/mol, ±2 kJ/mol)

C1CC2NCCC2N1 + Cl → ClC1CC2NCCC2N1 + [H][H]
Broken: C-H in C1CC2NCCC2N1 380, Cl-H in Cl 431
Formed: C-Cl in ClC1CC2NCCC2N1 343, H-H in [H][H] 435
ΔH = 811 - 778 = 33 kJ/mol

COC(=O)C1CCC(=O)C(S)C1 + N → NC(=O)C1CCC(=O)C(S)C1 + CO
Broken: C-O in COC(=O)C1CCC(=O)C(S)C1 420, N-H in N 449
Formed: C-N in NC(=O)C1CCC(=O)C(S)C1 414, O-H in CO 438
ΔH = 869 - 852 = 17 kJ/mol